**Calculated bond dissociation enthalpies (gas phase, 298.15 K, machine-learned potential, ±0.5 kcal/mol)**

**C#CCC1C=CC=C1**

bond: radicals formed | bond dissociation enthalpy (kcal/mol)
- C-C: [C]#C + [CH2]C1C=CC=C1 | 125.6
- C-C: C#C[CH2] + [CH]1C=CC=C1 | 60.1
- C-H: [C]#CCC1C=CC=C1 + hydrogen atom ([H]) | 133.3
- C-H: C#C[CH]C1C=CC=C1 + hydrogen atom ([H]) | 89.3
- C-H: C#CC[C]1C=CC=C1 + hydrogen atom ([H]) | 80.0
- C-H: C#CCC1[C]=CC=C1 + hydrogen atom ([H]) | 116.2
- C-H: C#CCC1C=[C]C=C1 + hydrogen atom ([H]) | 115.4

**C1=CC(C2CCC2)C=C1**

- C-C: [CH]1C=CC=C1 + [CH]1CCC1 | 72.2
- C-H: [C]1=CC(C2CCC2)C=C1 + hydrogen atom ([H]) | 115.2
- C-H: [C]1=CC=CC1C1CCC1 + hydrogen atom ([H]) | 116.0
- C-H: C1=C[C](C2CCC2)C=C1 + hydrogen atom ([H]) | 79.2
- C-H: C1=CC([C]2CCC2)C=C1 + hydrogen atom ([H]) | 98.9
- C-H: [CH]1CCC1C1C=CC=C1 + hydrogen atom ([H]) | 100.1
- C-H: [CH]1CC(C2C=CC=C2)C1 + hydrogen atom ([H]) | 100.0